**Calculated enthalpies of isomers (gas phase, 298.15 K, from a machine-learned potential, ±0.01 eV)**

C8H8O3S

isomer	relative enthalpy (eV)
O=C(O)C[C@H]1O[C@H]1c1cccs1	0.000
O=C(O)C[C@H]1O[C@@H]1c1cccs1	0.024

C8H17N3

isomer	relative enthalpy (eV)
C1C[C@H]2NCC[C@@H]2CNCN1	0.000
C1C[C@H]2NCC[C@H]2CNCN1	0.101

C7H13N

isomer	relative enthalpy (eV)
CC/C=C(\N)C1CC1	0.000
CC/C=C(/N)C1CC1	0.083

C7H13F2N3OS

isomer	relative enthalpy (eV)
FC(F)NN[C@H]1N[C@H]2CCS[C@H]2CO1	0.000
FC(F)NN[C@H]1N[C@@H]2CCS[C@@H]2CO1	0.003
FC(F)NN[C@H]1N[C@H]2CCS[C@@H]2CO1	0.064
FC(F)NN[C@H]1N[C@@H]2CCS[C@H]2CO1	0.222

C7H16N2O2

isomer	relative enthalpy (eV)
COCC/N=C(\CCN)OC	0.000
COCC/N=C(/CCN)OC	0.170

C19H32N2O

isomer	relative enthalpy (eV)
CC(C)(C)[C@H]1CCCc2oc(CCC[C@H]3CCCCN3)nc21	0.000
CC(C)(C)[C@H]1CCCc2oc(CCC[C@@H]3CCCCN3)nc21	0.084

C9H13Cl2N3O4

isomer	relative enthalpy (eV)
C[C@](NN)(c1cocn1)[C@@](Cl)(OCCO)C(=O)Cl	0.000
C[C@](NN)(c1cocn1)[C@](Cl)(OCCO)C(=O)Cl	0.137

C13H23N5O

isomer	relative enthalpy (eV)
CCO[C@H]1CNCCC[C@@H]1/N=C/c1cnn(CN)c1	0.000
CCO[C@H]1CNCCC[C@H]1/N=C/c1cnn(CN)c1	0.039
CCO[C@H]1CNCCC[C@@H]1/N=C\c1cnn(CN)c1	0.164
CCO[C@H]1CNCCC[C@H]1/N=C\c1cnn(CN)c1	0.199